Geometry and vibrations of CC(=O)OC(=O)C(=O)c1cccs1, C8H6O4S (calculated, gas phase, Å, at the energy minimum):

19
CC(=O)OC(=O)C(=O)c1cccs1
C -1.4243 -0.1556 -3.6051
C -1.2831 -0.2407 -2.1245
O -1.1222 -1.2214 -1.4599
O -1.3974 1.0104 -1.5476
C -0.8394 1.1656 -0.3062
O -1.3485 1.8661 0.5128
C 0.5595 0.5459 -0.1611
O 1.2742 0.5076 -1.1419
C 0.9641 0.1003 1.1594
C 0.2570 0.0908 2.3427
C 1.0024 -0.4648 3.4047
C 2.2525 -0.8632 3.0046
S 2.5354 -0.5732 1.3511
H -1.4961 -1.1538 -4.0201
H -0.5480 0.3544 -4.0022
H -2.3007 0.4344 -3.8619
H -0.7445 0.4790 2.4318
H 0.6385 -0.5656 4.4146
H 3.0207 -1.3162 3.6088

Frequencies (harmonic, cm-1): 28, 49, 62, 91, 122, 150, 162, 169, 247, 304, 365, 401, 441, 492, 573, 576, 590, 647, 664, 727, 739, 769, 813, 856, 875, 892, 938, 956, 1023, 1067, 1079, 1101, 1156, 1237, 1267, 1331, 1392, 1410, 1454, 1478, 1485, 1557, 1716, 1826, 1842, 3067, 3145, 3188, 3227, 3246, 3252
Zero-point energy: 336.4 kJ/mol
Entropy at 298.15 K (vibrations below 60 cm^-1 counted as 60): 468.5 J/(mol K)
Rotational constants (GHz): 1.578, 0.439, 0.393